**Heats of reaction (computed, gas phase, 298.15 K, ±0.6 to 1.2 kcal/mol)**

| reaction | ΔH (kcal/mol) | ΔG (kcal/mol) |
| --- | --- | --- |
| O=C(NCOc1ccccc1)C1CCC2CCCC2C1 + ClCl -> O=C(NCOc1cccc(Cl)c1)C1CCC2CCCC2C1 + Cl | -28.5 | -28.5 |
| O=C(NCOc1ccccc1)C1CCC2CCCC2C1 + ClCl -> O=C(NCOc1ccccc1)C1CCC2CCCC2C1Cl + Cl | -28.6 | -28.5 |
| COP(=O)(OC)c1ncccc1C + ClCl -> COP(=O)(OCCl)c1ncccc1C + Cl | -28.7 | -27.7 |
| COP(=O)(OC)c1ncccc1C + O -> CO + COP(=O)(O)c1ncccc1C | 0.4 | -0.5 |
| CNc1ccc(C(C)C)c(C=CC2Cc3ccccc3C2)c1 + O[N+](=O)[O-] -> CNc1ccc(C(C)C)c(C=CC2Cc3ccc([N+](=O)[O-])cc3C2)c1 + O | -31.4 | -29.8 |
| CNc1ccc(C(C)C)c(C=CC2Cc3ccccc3C2)c1 + BrBr -> CNc1ccc(C(C)C)c(C(Br)C(Br)C2Cc3ccccc3C2)c1 | -26.4 | -13.8 |
| FC(F)c1c[nH]nn1 + O[N+](=O)[O-] -> O=[N+]([O-])c1[nH]nnc1C(F)F + O | -19.0 | -17.5 |
| FC(F)c1c[nH]nn1 + ClCl -> FC(F)c1nn[nH]c1Cl + Cl | -23.3 | -22.7 |
| CC#CCC(Cl)c1ccc(C#N)cc1 -> CC#CC=Cc1ccc(C#N)cc1 + Cl | 9.0 | -2.1 |
| CC#CCC(Cl)c1ccc(C#N)cc1 + ClCl -> CC#CCC(Cl)c1ccc(C#N)c(Cl)c1 + Cl | -27.4 | -26.5 |
| C=Cc1ccc(CC)nc1 + ClCl -> C=Cc1ccc(C(C)Cl)nc1 + Cl | -30.4 | -29.5 |
| C=Cc1ccc(CC)nc1 + O -> CCc1ccc(CCO)cn1 | -7.6 | 3.6 |
| O=C1CC(c2ccccc2)N1 + ClCl -> O=C1CC(c2cccc(Cl)c2)N1 + Cl | -29.2 | -28.6 |
| O=C1CC(c2ccccc2)N1 + O[N+](=O)[O-] -> O=C1CC(c2ccc([N+](=O)[O-])cc2)N1 + O | -30.0 | -28.6 |
| COC(=O)c1cc(SC)ccc1C=O + ClCl -> COC(=O)c1cc(SCCl)ccc1C=O + Cl | -25.1 | -24.4 |
| COC(=O)c1cc(SC)ccc1C=O + C -> C=O + COC(=O)c1cc(SC)ccc1C | 10.4 | 9.2 |
| O=C(C=CCBr)CF + NO -> ON=C(C=CCBr)CF + O | -13.1 | -11.0 |
| O=C(C=CCBr)CF + C=CC=C -> O=C(CF)C1CC=CCC1CBr | -40.4 | -24.8 |
| OB(O)c1csnn1 + O[N+](=O)[O-] -> O=[N+]([O-])c1snnc1B(O)O + O | -15.1 | -13.8 |
| OB(O)c1csnn1 + ClCl -> OB(O)c1nnsc1Cl + Cl | -15.9 | -15.5 |
| COC(O)C(=O)OC[N+](=O)[O-] + ClCl -> O=C(OC[N+](=O)[O-])C(O)OCCl + Cl | -30.9 | -29.9 |
| COC(O)C(=O)OC[N+](=O)[O-] + C -> COC(C)O + O=COC[N+](=O)[O-] | 4.3 | 2.2 |
| CN(C)CC(=O)SCO + ClCl -> CN(C)CC(=O)SC(O)Cl + Cl | -26.6 | -25.6 |
| CN(C)CC(=O)SCO + C -> CC(=O)SCO + CN(C)C | 3.3 | 1.2 |